Enthalpies of isomers, calculated (gas phase, 298.15 K)

C9H12N8 (±1.1 kJ/mol)

isomer: enthalpy above the lowest of these (kJ/mol)
- CN(C)c1cccnc1/N=N\c1n[nH]c(N)n1: 31.5
- CN(C)c1cccnc1/N=N/c1n[nH]c(N)n1: 0.0

C4H10BNO (±1.4 kJ/mol)

- NCCB[C@@H]1CO1: 270.8
- CB(C)CC(N)=O: 0.0
- CN(C)BCC=O: 48.6
- CC(=O)CBCN: 138.9

C9H21NOSi (±2 kJ/mol)

- CN(C)C[C@@H](CC=O)[Si](C)(C)C: 83.2
- CC(C)COC(=N)C[Si](C)(C)C: 0.0

C13H12ClN3O (±3 kJ/mol)

- Nc1ccc(NC(=O)Nc2ccc(Cl)cc2)cc1: 0.0
- NNc1ccc(Cl)c(NC(=O)c2ccccc2)c1: 116.1